Heats of reaction (computed, gas phase, 298.15 K, ±0.6 kcal/mol):

reaction	heat of reaction (kcal/mol)
O=C(OCS)C(O)Br + methane, C = CC(O)Br + O=COCS	5.0
O=C(OCS)C(O)Br + hydrogen chloride, Cl = O=C(OCS)C(O)Cl + hydrogen bromide, Br	2.0
O=C(OCS)C(O)Br = O=C(Br)C(=O)OCS + hydrogen, [H][H]	21.4
O=C(OCS)C(O)Br + chlorine, ClCl = O=C(OCS)C(O)(Cl)Br + hydrogen chloride, Cl	-23.7
O=C(OCS)C(O)Br + chlorine, ClCl = O=C(OC(S)Cl)C(O)Br + hydrogen chloride, Cl	-24.2
O=C(OCS)C(O)Br + ammonia, N = NC(O)C(=O)OCS + hydrogen bromide, Br	-0.1
O=C(OCS)C(O)Br + methane, C = CC(=O)OCS + OCBr	2.7
O=C(OCS)C(O)Br + water, O = O=C(O)C(O)Br + OCS	3.5